Isomers of C6H12OSSi, calculated (isolated molecules, 298.15 K, ±0.008 eV)

| isomer | enthalpy above the lowest of these (eV) |
| --- | --- |
| C=C([SiH3])CO/C=C\SC | 0.026 |
| C=C([SiH3])CO/C=C/SC | 0.000 |